Conformers, computed (isolated molecules, atoms numbered as in the SMILES, hydrogens last, ±0.1 kcal/mol)

**FC(F)(F)O[C@H]1CCN=N1**

conformer: shape | relative energy (kcal/mol)
1: F1-C2-O5-C6 178°; C2-O5-C6-C7 148° | 0.00
2: F1-C2-O5-C6 -57°; C2-O5-C6-C7 103° | 0.42
3: F1-C2-O5-C6 -64°; C2-O5-C6-C7 147° | 0.48
4: F1-C2-O5-C6 -40°; C2-O5-C6-C7 -44° | 2.37
5: F1-C2-O5-C6 -80°; C2-O5-C6-C7 -74° | 2.67

15
FC(F)(F)O[C@H]1CCN=N1 conformer 1, 0.00 kcal/mol
F 0.227 -2.739 2.198
C -0.383 -2.089 1.227
F -0.493 -2.890 0.172
F -1.630 -1.807 1.628
O 0.322 -0.973 0.968
C -0.167 -0.162 -0.086
C 0.121 1.300 0.181
C 0.507 1.781 -1.209
N 0.921 0.549 -1.933
N 0.572 -0.481 -1.342
H -1.220 -0.377 -0.271
H -0.733 1.821 0.603
H 0.959 1.370 0.872
H -0.330 2.204 -1.766
H 1.328 2.492 -1.241

15
FC(F)(F)O[C@H]1CCN=N1 conformer 2, 0.42 kcal/mol
F -0.485 0.571 -2.505
C -1.432 0.971 -1.645
F -1.849 2.167 -2.008
F -2.445 0.110 -1.771
O -0.973 1.049 -0.388
C -0.414 -0.149 0.131
C 1.103 -0.152 0.160
C 1.367 -0.765 1.529
N 0.104 -0.564 2.287
N -0.836 -0.232 1.554
H -0.850 -1.012 -0.374
H 1.457 0.876 0.111
H 1.533 -0.716 -0.660
H 1.540 -1.841 1.492
H 2.180 -0.312 2.089

15
FC(F)(F)O[C@H]1CCN=N1 conformer 3, 0.48 kcal/mol
F -0.967 -1.045 -2.595
C 0.253 -0.562 -2.322
F 0.300 0.665 -2.833
F 1.144 -1.316 -2.934
O 0.517 -0.591 -1.003
C -0.314 0.229 -0.186
C -0.516 -0.418 1.174
C 0.332 0.461 2.088
N 0.779 1.600 1.251
N 0.436 1.496 0.068
H -1.232 0.472 -0.715
H -0.186 -1.451 1.150
H -1.565 -0.392 1.454
H -0.211 0.874 2.935
H 1.230 -0.021 2.469

15
FC(F)(F)O[C@H]1CCN=N1 conformer 4, 2.37 kcal/mol
F 0.647 -0.854 -1.926
C -0.105 -1.749 -1.284
F 0.719 -2.456 -0.499
F -0.627 -2.578 -2.165
O -1.110 -1.192 -0.588
C -0.880 0.008 0.126
C 0.389 0.158 0.949
C 0.574 1.667 0.871
N -0.124 2.070 -0.382
N -0.884 1.185 -0.792
H -1.775 0.106 0.739
H 1.226 -0.355 0.485
H 0.265 -0.213 1.961
H 0.080 2.199 1.685
H 1.605 2.004 0.820

**CCOc1cnnc2c1ccc1ncsc12**

1: C1-C2-O3-C4 -180°; C2-O3-C4-C5 0° | 0.00
2: C1-C2-O3-C4 79°; C2-O3-C4-C5 3° | 1.05

**CC(=O)[C@H]1CC[C@H](N(C)[C@]2(N)C[C@H]2CN)O1**

1: C1-C2-C4-C5 -93°; C6-C7-N8-C9 174°; C7-N8-C10-N11 -66°; N8-C10-N11-H29 -70°; C12-C13-C14-N15 161°; hydrogen bond N11-H···O16 2.30 Å | 0.00
2: C1-C2-C4-C5 -92°; C6-C7-N8-C9 176°; C7-N8-C10-N11 -66°; N8-C10-N11-H29 -67°; C12-C13-C14-N15 160° | 0.02
3: C1-C2-C4-C5 -88°; C6-C7-N8-C9 64°; C7-N8-C10-N11 -57°; N8-C10-N11-H29 -119°; C12-C13-C14-N15 134°; hydrogen bond N11-H···N15 2.26 Å | 1.21
4: C1-C2-C4-C5 -93°; C6-C7-N8-C9 174°; C7-N8-C10-N11 -67°; N8-C10-N11-H29 40°; C12-C13-C14-N15 -79°; hydrogen bond N11-H···O16 2.24 Å | 1.62
5: C1-C2-C4-C5 -93°; C6-C7-N8-C9 -51°; C7-N8-C10-N11 -68°; N8-C10-N11-H29 -127°; C12-C13-C14-N15 140° | 2.29

**CC(=O)[C@H]1CC[C@H](N(C)[C@]2(N)C[C@@H]2CN)O1**

1: C1-C2-C4-C5 -136°; C6-C7-N8-C9 -58°; C7-N8-C10-N11 72°; N8-C10-N11-H29 71°; C12-C13-C14-N15 83°; hydrogen bond N11-H···O16 2.29 Å | 0.00
2: C1-C2-C4-C5 -143°; C6-C7-N8-C9 -62°; C7-N8-C10-N11 72°; N8-C10-N11-H29 69°; C12-C13-C14-N15 82° | 0.89
3: C1-C2-C4-C5 -162°; C6-C7-N8-C9 58°; C7-N8-C10-N11 -56°; N8-C10-N11-H29 68°; C12-C13-C14-N15 -173°; hydrogen bond N15-H···O16 2.21 Å | 1.69
4: C1-C2-C4-C5 -95°; C6-C7-N8-C9 -62°; C7-N8-C10-N11 77°; N8-C10-N11-H29 177°; C12-C13-C14-N15 78° | 1.79
5: C1-C2-C4-C5 -130°; C6-C7-N8-C9 178°; C7-N8-C10-N11 -61°; N8-C10-N11-H29 -71°; C12-C13-C14-N15 73°; hydrogen bond N11-H···O16 2.28 Å | 2.23

**CC(=O)[C@H]1CC[C@@H](N(C)[C@]2(N)C[C@H]2CN)O1**

1: C1-C2-C4-C5 -95°; C6-C7-N8-C9 59°; C7-N8-C10-N11 -72°; N8-C10-N11-H29 48°; C12-C13-C14-N15 -85°; hydrogen bond N11-H···O16 2.29 Å | 0.00
2: C1-C2-C4-C5 -92°; C6-C7-N8-C9 55°; C7-N8-C10-N11 -77°; N8-C10-N11-H29 -170°; C12-C13-C14-N15 153° | 0.96
3: C1-C2-C4-C5 -93°; C6-C7-N8-C9 -168°; C7-N8-C10-N11 68°; N8-C10-N11-H29 -35°; C12-C13-C14-N15 145°; hydrogen bond N11-H···O16 2.17 Å | 1.70
4: C1-C2-C4-C5 -137°; C6-C7-N8-C9 -180°; C7-N8-C10-N11 -55°; N8-C10-N11-H29 -60°; C12-C13-C14-N15 -81° | 2.92
5: C1-C2-C4-C5 -96°; C6-C7-N8-C9 46°; C7-N8-C10-N11 69°; N8-C10-N11-H29 -63°; C12-C13-C14-N15 -86° | 4.12

**C=C[C@H](Br)C[C@H](F)C=C**

1: C1-C2-C3-Br4 -119°; C2-C3-C5-C6 -66°; C3-C5-C6-F7 -60°; C5-C6-C8-C9 116° | 0.00
2: C1-C2-C3-Br4 -120°; C2-C3-C5-C6 -66°; C3-C5-C6-F7 -59°; C5-C6-C8-C9 -115° | 0.01
3: C1-C2-C3-Br4 123°; C2-C3-C5-C6 179°; C3-C5-C6-F7 175°; C5-C6-C8-C9 110° | 1.35
4: C1-C2-C3-Br4 -109°; C2-C3-C5-C6 -66°; C3-C5-C6-F7 70°; C5-C6-C8-C9 120° | 1.42
5: C1-C2-C3-Br4 112°; C2-C3-C5-C6 -71°; C3-C5-C6-F7 -59°; C5-C6-C8-C9 -118° | 1.45

19
C=C[C@H](Br)C[C@H](F)C=C conformer 1, 0.00 kcal/mol
C 2.117 1.273 1.723
C 1.871 0.065 1.220
C 0.571 -0.637 1.392
Br 0.899 -2.319 2.354
C -0.123 -0.969 0.081
C -0.550 0.287 -0.660
F -1.436 0.987 0.154
C -1.194 -0.026 -1.970
C -2.459 0.256 -2.269
H 1.374 1.796 2.310
H 3.066 1.765 1.564
H 2.623 -0.456 0.637
H -0.090 -0.073 2.044
H 0.551 -1.547 -0.555
H -1.006 -1.579 0.270
H 0.311 0.944 -0.811
H -0.552 -0.518 -2.691
H -3.102 0.751 -1.558
H -2.869 -0.002 -3.234

19
C=C[C@H](Br)C[C@H](F)C=C conformer 2, 0.01 kcal/mol
C 0.061 -0.917 -2.763
C -0.134 -1.428 -1.549
C 0.883 -1.358 -0.467
Br 1.351 -3.191 0.068
C 0.404 -0.614 0.770
C 0.169 0.858 0.484
F 1.376 1.401 0.026
C -0.262 1.608 1.698
C -1.458 2.180 1.810
H 0.997 -0.442 -3.025
H -0.707 -0.962 -3.521
H -1.074 -1.906 -1.293
H 1.812 -0.933 -0.834
H -0.528 -1.054 1.129
H 1.144 -0.708 1.566
H -0.556 0.987 -0.322
H 0.452 1.642 2.513
H -2.169 2.151 0.994
H -1.761 2.685 2.715

19
C=C[C@H](Br)C[C@H](F)C=C conformer 3, 1.35 kcal/mol
C -1.488 0.095 -2.705
C -0.739 -0.868 -2.172
C -0.237 -0.889 -0.767
Br -0.887 -2.566 0.057
C -0.629 0.297 0.084
C -0.126 0.257 1.520
F -0.488 1.470 2.096
C 1.351 0.059 1.633
C 2.200 0.993 2.052
H -1.811 0.958 -2.140
H -1.798 0.038 -3.737
H -0.442 -1.716 -2.777
H 0.842 -1.030 -0.765
H -0.209 1.193 -0.381
H -1.714 0.401 0.101
H -0.646 -0.524 2.075
H 1.709 -0.927 1.361
H 1.852 1.971 2.350
H 3.259 0.788 2.116

19
C=C[C@H](Br)C[C@H](F)C=C conformer 4, 1.42 kcal/mol
C -0.749 -0.071 2.350
C 0.082 0.710 1.663
C 1.128 0.170 0.755
Br 2.890 0.481 1.591
C 1.173 0.807 -0.625
C -0.067 0.544 -1.471
F -1.143 1.244 -0.942
C -0.407 -0.907 -1.593
C -1.549 -1.450 -1.183
H -1.505 0.347 2.997
H -0.692 -1.149 2.276
H 0.021 1.789 1.739
H 1.055 -0.912 0.689
H 1.304 1.885 -0.529
H 2.037 0.421 -1.168
H 0.111 0.960 -2.466
H 0.361 -1.519 -2.054
H -2.318 -0.847 -0.724
H -1.733 -2.507 -1.304